## Calculated enthalpies of isomers (isolated molecules, 298.15 K)

### C10H12OS (±0.9 kJ/mol)

isomer	ΔH relative to the lowest isomer listed (kJ/mol)
CC(=O)CC/C=C/c1cccs1	0.0
CC(=O)CC/C=C\c1cccs1	9.4

### C4H7NO2S (±1.5 kJ/mol)

isomer	ΔH relative to the lowest isomer listed (kJ/mol)
O=C(O)CC/N=C/S	0.0
C=C/C=N\S(C)(=O)=O	134.0
CS/C=C\C[N+](=O)[O-]	327.6

### C3H7ClFN (±1.2 kJ/mol)

isomer	ΔH relative to the lowest isomer listed (kJ/mol)
N[C@H](Cl)CCF	0.0
NCC[C@H](F)Cl	17.0

### C8H15BO3S (±1 kJ/mol)

isomer	ΔH relative to the lowest isomer listed (kJ/mol)
C=C[C@H](C[C@@H](C=C)[S@](C)=O)B(O)O	0.0
C=C[C@H](C[C@@H](C=C)[S@@](C)=O)B(O)O	4.0
C=C[C@@H](C[C@@H](C=C)B(O)O)[S@@](C)=O	10.7
C=C[C@@H](C[C@@H](C=C)B(O)O)[S@](C)=O	13.9

### C9H7N (±0.8 kJ/mol)

isomer	ΔH relative to the lowest isomer listed (kJ/mol)
N#C[C@H]1C=CC2=CC=C[C@@H]21	0.0
N#C[C@H]1C=CC2=CC=C[C@H]21	4.2

### C9H9N3O2S (±3 kJ/mol)

isomer	ΔH relative to the lowest isomer listed (kJ/mol)
Nc1cc2cnccc2cc1S(N)(=O)=O	0.0
Oc1ccc(CCc2nnsn2)cc1O	84.2
O=S(=O)(Nc1cccnc1)c1ccc[nH]1	93.4
CCOc1cncc(Oc2cnsc2)n1	127.4

### C12H12ClF (±3 kJ/mol)

isomer	ΔH relative to the lowest isomer listed (kJ/mol)
Fc1ccc([C@H]2CCC=C[C@@H]2Cl)cc1	0.0
F[C@H]1C=CCC[C@@H]1c1ccc(Cl)cc1	2.7
Fc1ccc([C@H]2CCC=C2CCl)cc1	9.7
Fc1ccc(/C=C/[C@H]2C[C@H]2CCl)cc1	100.0
Fc1ccc(/C(=C\CCl)C2CC2)cc1	107.0
FC/C=C/[C@H]1C[C@@H]1c1ccc(Cl)cc1	113.9
FC/C(=C/c1ccc(Cl)cc1)C1CC1	115.3
CC#CCC[C@H](Cl)c1ccc(F)cc1	116.6

### C6H12NO3PS (±0.9 kJ/mol)

isomer	ΔH relative to the lowest isomer listed (kJ/mol)
CP(C)CC(=O)/N=C\S(C)(=O)=O	0.0
CP(C)CC(=O)/N=C/S(C)(=O)=O	1.3